Conformers (computed, gas phase, atoms numbered as in the SMILES, hydrogens last, ±0.1 kcal/mol):

CO[C@@](O)(CC(=O)O)Cc1ccccc1:

conformer: shape | energy above the lowest (kcal/mol)
1: C1-O2-C3-O4 26°; O2-C3-O4-H19 71°; O2-C3-C5-C6 -63°; C3-C5-C6-O7 -37°; C5-C6-O8-H22 179°; hydrogen bond O4-H···O7 1.91 Å | 0.00
2: C1-O2-C3-O4 59°; O2-C3-O4-H19 69°; O2-C3-C5-C6 -49°; C3-C5-C6-O7 125°; C5-C6-O8-H22 179° | 0.04
3: C1-O2-C3-O4 -59°; O2-C3-O4-H19 -72°; O2-C3-C5-C6 174°; C3-C5-C6-O7 -134°; C5-C6-O8-H22 -6°; hydrogen bond O8-H···O4 1.83 Å | 0.46
4: C1-O2-C3-O4 -45°; O2-C3-O4-H19 153°; O2-C3-C5-C6 -167°; C3-C5-C6-O7 37°; C5-C6-O8-H22 -178°; hydrogen bond O4-H···O7 1.86 Å | 0.55
5: C1-O2-C3-O4 57°; O2-C3-O4-H19 128°; O2-C3-C5-C6 -159°; C3-C5-C6-O7 44°; C5-C6-O8-H22 -179°; hydrogen bond O4-H···O7 1.84 Å | 1.02

O=C[C@@H](/C=C/Cl)Oc1ccccc1:

1: O1-C2-C3-C4 86°; C2-C3-C4-C5 115°; C2-C3-O7-C8 71°; C3-O7-C8-C9 -1° | 0.00
2: O1-C2-C3-C4 73°; C2-C3-C4-C5 114°; C2-C3-O7-C8 157°; C3-O7-C8-C9 10° | 0.32
3: O1-C2-C3-C4 97°; C2-C3-C4-C5 -109°; C2-C3-O7-C8 72°; C3-O7-C8-C9 -1° | 1.01
4: O1-C2-C3-C4 86°; C2-C3-C4-C5 -30°; C2-C3-O7-C8 70°; C3-O7-C8-C9 -179° | 1.36
5: O1-C2-C3-C4 74°; C2-C3-C4-C5 -98°; C2-C3-O7-C8 165°; C3-O7-C8-C9 -179° | 1.46